Computed vibrations (gas phase, harmonic)

Cc1ccc2nc(N(C)C)[nH]c2c1, C10H13N3:

Vibrational wavenumbers, cm⁻¹: 42, 47, 78, 149, 162, 189, 203, 233, 276, 298, 331, 347, 393, 408, 442, 477, 569, 592, 606, 667, 738, 766, 775, 824, 852, 858, 947, 959, 960, 1022, 1036, 1062, 1087, 1129, 1144, 1166, 1176, 1211, 1246, 1278, 1304, 1315, 1347, 1371, 1416, 1448, 1458, 1474, 1493, 1495, 1496, 1506, 1508, 1512, 1519, 1536, 1620, 1641, 1684, 2993, 3007, 3035, 3088, 3099, 3104, 3121, 3135, 3170, 3173, 3176, 3206, 3697
Zero-point energy: 137.1 kcal/mol
Entropy at 298.15 K (vibrations below 60 cm^-1 counted as 60): 459.5 J/(mol K)
Rotational constants (GHz): 2.470, 0.437, 0.375

Cc1nc2ccc(-c3ccccc3)cc2[nH]1, C14H12N2:

Vibrational wavenumbers, cm⁻¹: 52, 66, 82, 91, 142, 223, 250, 266, 286, 342, 408, 414, 426, 446, 486, 529, 533, 624, 638, 654, 673, 689, 711, 746, 768, 782, 842, 855, 862, 873, 931, 936, 970, 990, 990, 1005, 1016, 1026, 1040, 1058, 1067, 1100, 1146, 1172, 1200, 1200, 1249, 1274, 1298, 1311, 1342, 1346, 1367, 1407, 1431, 1477, 1490, 1493, 1499, 1520, 1546, 1596, 1618, 1633, 1652, 1678, 3047, 3111, 3165, 3176, 3180, 3186, 3186, 3190, 3197, 3208, 3208, 3676
Zero-point energy: 142.0 kcal/mol
Entropy at 298.15 K (vibrations below 60 cm^-1 counted as 60): 467.6 J/(mol K)
Rotational constants (GHz): 1.941, 0.246, 0.224

Cc1nc2ccc(C(C)C)cc2[nH]1, C11H14N2:

Vibrational wavenumbers, cm⁻¹: 37, 80, 86, 150, 166, 230, 251, 256, 269, 295, 297, 414, 427, 427, 458, 469, 530, 615, 661, 673, 690, 741, 778, 838, 855, 865, 902, 931, 962, 967, 973, 991, 1030, 1067, 1067, 1140, 1144, 1159, 1202, 1241, 1252, 1301, 1331, 1338, 1350, 1384, 1402, 1414, 1421, 1434, 1490, 1492, 1494, 1497, 1499, 1509, 1513, 1536, 1599, 1630, 1679, 3030, 3031, 3034, 3046, 3105, 3109, 3110, 3115, 3117, 3165, 3174, 3178, 3206, 3677
Zero-point energy: 144.4 kcal/mol
Entropy at 298.15 K (vibrations below 60 cm^-1 counted as 60): 452.6 J/(mol K)
Rotational constants (GHz): 2.446, 0.409, 0.380